Computed conformers of CC(=O)[C@@]12CCSCC[C@H](F)[C@H]1CCCN2 (gas phase, atoms numbered as in the SMILES, hydrogens last, from a machine-learned potential, ±0.004 eV)

conformer: shape | energy above the lowest (eV)
1: C1-C2-C4-C5 -85°; C2 on C4 axial; C5 on C4 equatorial; C10 on C12 equatorial | 0.000
2: C1-C2-C4-C5 74°; C2 on C4 axial; C5 on C4 equatorial; C10 on C12 equatorial | 0.107
3: C1-C2-C4-C5 76°; C2 on C4 axial; C5 on C4 equatorial; C10 on C12 equatorial | 0.145
4: C1-C2-C4-C5 -75°; hydrogen bond N16-H···O3 2.16 Å | 0.195
5: C1-C2-C4-C5 35° | 0.211